Reaction enthalpies from bond strengths (computed, gas phase, 298.15 K, bond dissociation enthalpies in kcal/mol, ±0.5 kcal/mol):

CS(=O)(=O)C1CCOCC1 + OO → CS(=O)(=O)O + OC1CCOCC1; broken S-C in CS(=O)(=O)C1CCOCC1 70.0, O-O in OO 50.1; formed S-O in CS(=O)(=O)O 90.4, C-O in OC1CCOCC1 95.7; ΔH 120.1 - 186.1 = -66.0 kcal/mol